## Reaction enthalpies from bond strengths, calculated (gas phase, 298.15 K, bond dissociation enthalpies in kJ/mol, ±2 kJ/mol)

Fc1cc(F)[nH]n1 + Cl (hydrogen chloride) -> Fc1cc(Cl)[nH]n1 + F (hydrogen fluoride); broken C-F in Fc1cc(F)[nH]n1 536, Cl-H in Cl (hydrogen chloride) 431; formed C-Cl in Fc1cc(Cl)[nH]n1 420, F-H in F (hydrogen fluoride) 570; ΔH 967 - 990 = -23 kJ/mol

CC(C)(C)C1CCNCC1 + ClCl (chlorine) -> CC(C)(C)C1CCN(Cl)CC1 + Cl (hydrogen chloride); broken N-H in CC(C)(C)C1CCNCC1 395, Cl-Cl in ClCl (chlorine) 242; formed N-Cl in CC(C)(C)C1CCN(Cl)CC1 250, H-Cl in Cl (hydrogen chloride) 431; ΔH 637 - 681 = -44 kJ/mol